## Isomers of C12H10ClN, calculated (isolated molecules, 298.15 K, from a machine-learned potential, ±3 kJ/mol)

isomer                       ΔH relative to the lowest isomer listed (kJ/mol)
N#Cc1ccc(/C(=C/Cl)C2CC2)cc1  49.2
C=C(/C=C/c1ccc(C#N)cc1)CCl   0.0
N#C/C=C(/c1ccc(Cl)cc1)C1CC1  42.6
N#CC/C=C/C=C/c1ccc(Cl)cc1    1.1